# Conformers (calculated, isolated molecules, atoms numbered as in the SMILES, hydrogens last, ±0.4 kJ/mol)

## CO[C@@H]1CC[C@](C)([Si](C)(C)C[N+](=O)[O-])C1

conformer: shape | relative energy (kJ/mol)
1: C1-O2-C3-C4 -166°; C5-C6-Si8-C9 178°; C6-Si8-C11-N12 -115°; Si8-C11-N12-O13 82° | 0.0
2: C1-O2-C3-C4 -77°; C5-C6-Si8-C9 58°; C6-Si8-C11-N12 -163°; Si8-C11-N12-O13 -82° | 3.2
3: C1-O2-C3-C4 -168°; C5-C6-Si8-C9 -67°; C6-Si8-C11-N12 58°; Si8-C11-N12-O13 -99° | 6.0
4: C1-O2-C3-C4 -168°; C5-C6-Si8-C9 55°; C6-Si8-C11-N12 161°; Si8-C11-N12-O13 79° | 6.1
5: C1-O2-C3-C4 -77°; C5-C6-Si8-C9 61°; C6-Si8-C11-N12 176°; Si8-C11-N12-O13 86° | 7.8

## C=COCSc1nnon1

1: C1-C2-O3-C4 -2°; C2-O3-C4-S5 75°; O3-C4-S5-C6 78°; C4-S5-C6-N7 -177° | 0.0
2: C1-C2-O3-C4 2°; C2-O3-C4-S5 -76°; O3-C4-S5-C6 -74°; C4-S5-C6-N7 -23° | 0.7
3: C1-C2-O3-C4 3°; C2-O3-C4-S5 179°; O3-C4-S5-C6 -72°; C4-S5-C6-N7 -20° | 4.0
4: C1-C2-O3-C4 153°; C2-O3-C4-S5 -83°; O3-C4-S5-C6 85°; C4-S5-C6-N7 32° | 5.6
5: C1-C2-O3-C4 -5°; C2-O3-C4-S5 80°; O3-C4-S5-C6 175°; C4-S5-C6-N7 -178° | 5.7

## CC(=O)CC(=O)OCc1ccc(C#N)cc1

1: C1-C2-C4-C5 42°; C2-C4-C5-O6 -104°; C4-C5-O7-C8 -172°; C5-O7-C8-C9 79°; O7-C8-C9-C10 73° | 0.0
2: C1-C2-C4-C5 180°; C2-C4-C5-O6 -100°; C4-C5-O7-C8 -171°; C5-O7-C8-C9 143°; O7-C8-C9-C10 134° | 1.4
3: C1-C2-C4-C5 -174°; C2-C4-C5-O6 94°; C4-C5-O7-C8 175°; C5-O7-C8-C9 89°; O7-C8-C9-C10 87° | 2.6
4: C1-C2-C4-C5 -74°; C2-C4-C5-O6 8°; C4-C5-O7-C8 -178°; C5-O7-C8-C9 81°; O7-C8-C9-C10 75° | 3.0